**Calculated reaction energies (isolated molecules, 298.15 K, ±3 kJ/mol)**

reaction: type; ΔH (kJ/mol); Gibbs energy of reaction (kJ/mol)
NCC=Cc1cccc(O)c1 + Cl (hydrogen chloride) → NCC(Cl)Cc1cccc(O)c1: addition of hydrogen chloride to the C=C bond; -65; -16